**Bond lengths and angles, computed (isolated molecules, atoms numbered as in the SMILES, hydrogens last)**

COC[C@@H]1CC[C@H](CC(C)=O)C1=O

bond: length (Å)
C1-O2: 1.409
O2-C3: 1.413
C3-C4: 1.515
C4-C5: 1.537
C5-C6: 1.538
C6-C7: 1.527
C7-C8: 1.516
C8-C9: 1.521
C9-C10: 1.502
C9=O11: 1.211
C7-C12: 1.516
C12=O13: 1.208
C12-C4: 1.529

angle: value (degrees)
C1-O2-C3: 111.5
O2-C3-C4: 108.2
C3-C4-C5: 114.5
C3-C4-C12: 109.1
C5-C4-C12: 104.3
C4-C5-C6: 105.3
C5-C6-C7: 103.9
C6-C7-C8: 117.5
C6-C7-C12: 102.8
C8-C7-C12: 111.4
C7-C8-C9: 111.5
C8-C9-C10: 117.0
C8-C9-O11: 120.6
C10-C9-O11: 122.5

O/C(=C/c1ccc(F)cc1)CS

bond: length (Å)
O1-C2: 1.363
C2=C3: 1.341
C3-C4: 1.469
C4:C5: 1.400
C5:C6: 1.388
C6:C7: 1.383
C7-F8: 1.344
C7:C9: 1.382
C9:C10: 1.391
C2-C11: 1.498
C11-S12: 1.822
C10:C4: 1.398

angle: value (degrees)
O1-C2-C3: 118.7
O1-C2-C11: 115.7
C3-C2-C11: 125.5
C2-C3-C4: 126.4
C3-C4-C5: 119.2
C3-C4-C10: 122.7
C5-C4-C10: 118.0
C4-C5-C6: 121.5
C5-C6-C7: 118.5
C6-C7-F8: 118.9
C6-C7-C9: 122.1
F8-C7-C9: 119.0
C7-C9-C10: 118.6
C9-C10-C4: 121.4

O=C(Cc1ccccc1)B(O)O

bond: length (Å)
O1=C2: 1.223
C2-C3: 1.512
C3-C4: 1.511
C4:C5: 1.393
C5:C6: 1.391
C6:C7: 1.390
C7:C8: 1.392
C8:C9: 1.389
C2-B10: 1.608
B10-O11: 1.354
B10-O12: 1.350
C9:C4: 1.396

angle: value (degrees)
O1-C2-C3: 121.3
O1-C2-B10: 116.9
C3-C2-B10: 121.8
C2-C3-C4: 108.3
C3-C4-C5: 121.2
C3-C4-C9: 119.7
C5-C4-C9: 119.1
C4-C5-C6: 120.4
C5-C6-C7: 120.2
C6-C7-C8: 119.7
C7-C8-C9: 120.1
C8-C9-C4: 120.5
C2-B10-O11: 120.0
C2-B10-O12: 117.5

CN(CCCO)c1c(C(C)(C)C)cnc(S(C)(=O)=O)c1C(=O)O

bond: length (Å)
C1-N2: 1.460
N2-C3: 1.478
C3-C4: 1.527
C4-C5: 1.527
C5-O6: 1.414
N2-C7: 1.426
C7:C8: 1.411
C8-C9: 1.535
C9-C10: 1.534
C9-C11: 1.531
C9-C12: 1.532
C8:C13: 1.400
C13:N14: 1.331
N14:C15: 1.323
C15-S16: 1.793
S16-C17: 1.762
S16=O18: 1.427
S16=O19: 1.435
C15:C20: 1.392
C20-C21: 1.501
C21=O22: 1.206
C21-O23: 1.332
C20:C7: 1.408

angle: value (degrees)
C1-N2-C3: 110.1
C1-N2-C7: 115.8
C3-N2-C7: 116.4
N2-C3-C4: 117.9
C3-C4-C5: 118.5
C4-C5-O6: 114.2
N2-C7-C8: 119.6
N2-C7-C20: 122.1
C8-C7-C20: 118.3
C7-C8-C9: 124.1
C7-C8-C13: 116.3
C9-C8-C13: 119.6
C8-C9-C10: 109.1
C8-C9-C11: 112.9

N#Cc1ccc(C(=C=O)Cc2ccco2)cc1

bond: length (Å)
N1#C2: 1.159
C2-C3: 1.433
C3:C4: 1.398
C4:C5: 1.382
C5:C6: 1.403
C6-C7: 1.467
C7=C8: 1.323
C8=O9: 1.160
C7-C10: 1.510
C10-C11: 1.491
C11:C12: 1.355
C12:C13: 1.434
C13:C14: 1.353
C14:O15: 1.363
C6:C16: 1.399
C16:C17: 1.387
C17:C3: 1.394
O15:C11: 1.362

angle: value (degrees)
N1-C2-C3: 179.9
C2-C3-C4: 120.1
C2-C3-C17: 120.2
C4-C3-C17: 119.6
C3-C4-C5: 119.9
C4-C5-C6: 121.1
C5-C6-C7: 121.5
C5-C6-C16: 118.4
C7-C6-C16: 120.1
C6-C7-C8: 119.6
C6-C7-C10: 122.8
C8-C7-C10: 117.6
C7-C8-O9: 179.6
C7-C10-C11: 112.3

COC[C@@H]1[C@@H](S)CN[C@@](OC)(C(C)C)[C@]1(F)CCO

bond: length (Å)
C1-O2: 1.412
O2-C3: 1.416
C3-C4: 1.533
C4-C5: 1.545
C5-S6: 1.822
C5-C7: 1.528
C7-N8: 1.452
N8-C9: 1.457
C9-O10: 1.419
O10-C11: 1.420
C9-C12: 1.555
C12-C13: 1.528
C12-C14: 1.533
C9-C15: 1.557
C15-F16: 1.417
C15-C17: 1.521
C17-C18: 1.526
C18-O19: 1.415
C15-C4: 1.548

angle: value (degrees)
C1-O2-C3: 111.2
O2-C3-C4: 113.3
C3-C4-C5: 105.4
C3-C4-C15: 117.4
C5-C4-C15: 112.0
C4-C5-S6: 115.4
C4-C5-C7: 111.1
S6-C5-C7: 113.2
C5-C7-N8: 114.7
C7-N8-C9: 114.6
N8-C9-O10: 108.7
N8-C9-C12: 106.1
N8-C9-C15: 110.5
O10-C9-C12: 110.2